Calculated positions (nm) and forces (kJ/mol/nm, ±9), distorted molecules. Atoms in the order of the SMILES, hydrogens last

C[C@@](O)(C#N)C[N+](=O)[O-]:

Energy above the relaxed shape: 139.5 kJ/mol

atom x y z Fx Fy Fz
C1 0.1624 -0.0672 0.0635 -1138 334 2266
C2 0.0169 -0.0523 0.0238 -1992 3417 1589
O3 -0.0391 -0.1666 -0.0298 2808 -633 982
C4 -0.0608 -0.0010 0.1564 3678 -2748 -6014
N5 -0.1217 0.0235 0.2465 -2895 1437 4422
C6 0.0011 0.0732 -0.0722 2596 -1003 1529
N7 -0.1379 0.1128 -0.1041 8279 1662 695
O8 -0.2146 0.0308 -0.1063 -7152 -5744 -218
O9 -0.1407 0.2255 -0.1340 -1896 4564 -1285
H10 0.1645 -0.1529 0.1318 312 236 -81
H11 0.2163 -0.0896 -0.0207 1470 -552 -1978
H12 0.2061 0.0235 0.1151 -792 -992 -623
H13 -0.1263 -0.1522 -0.0565 -1998 649 -542
H14 0.0548 0.1638 -0.0333 -681 -958 -147
H15 0.0572 0.0393 -0.1592 -600 331 -596

CC(C)(C)C[C@@H](N=O)c1ccc(Cl)cc1:

Energy above the relaxed shape: 206.7 kJ/mol

atom x y z Fx Fy Fz
C1 0.0364 0.1807 -0.0439 2018 -1825 -471
C2 0.0677 0.0683 -0.1559 -2535 2314 248
C3 0.1826 0.1242 -0.2409 1039 -6695 59
C4 -0.0647 0.0538 -0.2468 -354 7605 6027
C5 0.1060 -0.0658 -0.1001 -515 -1041 -1068
C6 -0.0059 -0.1478 -0.0296 -404 706 -378
N7 0.0506 -0.2814 -0.0121 3841 2261 3307
O8 0.0047 -0.3746 -0.0620 -2524 -2602 -2311
C9 -0.0423 -0.0933 0.1077 -3319 -559 -2241
C10 -0.1808 -0.0659 0.1334 1622 48 153
C11 -0.2207 -0.0115 0.2558 -859 -291 -1583
C12 -0.1289 0.0144 0.3508 2286 -765 1190
Cl13 -0.1760 0.0700 0.5110 255 -106 -750
C14 0.0060 -0.0249 0.3255 -564 1443 3131
C15 0.0470 -0.0738 0.2060 1457 132 615
H16 0.0240 0.2741 -0.0973 261 295 161
H17 -0.0512 0.1637 0.0166 -214 -289 119
H18 0.1298 0.1753 0.0215 -1241 719 -546
H19 0.2001 0.0396 -0.3241 -390 1990 1146
H20 0.2791 0.1194 -0.1904 -101 249 427
H21 0.1701 0.2137 -0.2816 -834 3636 -1693
H22 -0.0398 -0.0073 -0.3122 1351 -5583 -5938
H23 -0.1517 0.0305 -0.1837 343 -113 -502
H24 -0.0802 0.1590 -0.2939 37 -1783 641
H25 0.1887 -0.0484 -0.0334 503 -445 312
H26 0.1376 -0.1279 -0.1897 40 493 1048
H27 -0.0939 -0.1628 -0.0922 -167 464 -92
H28 -0.2550 -0.0818 0.0575 -79 -145 -218
H29 -0.3239 0.0087 0.2705 -633 184 208
H30 0.0784 -0.0134 0.4093 -584 -20 -786
H31 0.1520 -0.0922 0.1945 265 -278 -215

CN(/C=C/c1cccs1)CS(C)(=O)=O:

Energy above the relaxed shape: 236.2 kJ/mol

atom x y z Fx Fy Fz
C1 -0.0737 0.1105 0.2264 4240 -5067 4811
N2 -0.0330 -0.0238 0.1743 -1387 -385 -92
C3 0.0482 -0.0322 0.0602 -1763 -1807 1464
C4 0.1009 0.0736 0.0092 3061 3814 -3508
C5 0.1993 0.0688 -0.1115 -5176 -4958 5303
C6 0.2483 0.1683 -0.1686 4774 8563 -4297
C7 0.3377 0.1343 -0.2873 -3617 -4089 4226
C8 0.3345 -0.0051 -0.2964 1493 1178 -2590
S9 0.2312 -0.0824 -0.1871 247 -195 182
C10 -0.1337 -0.1292 0.1916 2803 32 -2453
S11 -0.2845 -0.1103 0.1029 -90 100 -1479
C12 -0.2413 -0.1120 -0.0676 -19 -728 -1154
O13 -0.3402 0.0194 0.1278 -219 -108 506
O14 -0.3531 -0.2335 0.1228 -909 -364 692
H15 0.0213 0.1529 0.2617 -523 527 -378
H16 -0.1306 0.0848 0.3181 247 342 -424
H17 -0.1311 0.1643 0.1714 -3173 3413 -3881
H18 0.0640 -0.1323 0.0137 -113 719 753
H19 0.0830 0.1824 0.0357 3 -1675 127
H20 0.2438 0.2867 -0.1353 -210 -3286 -640
H21 0.3932 0.1987 -0.3393 1888 2170 -1945
H22 0.3875 -0.0626 -0.3776 -695 551 1169
H23 -0.0844 -0.2228 0.1502 -891 755 822
H24 -0.1610 -0.1355 0.2917 -476 -419 1769
H25 -0.3389 -0.1054 -0.1251 1075 97 812
H26 -0.1755 -0.0263 -0.0901 -270 -534 -81
H27 -0.1964 -0.2134 -0.0924 -300 1353 288

COCCC(=O)C[C@@H]1CO1:

Energy above the relaxed shape: 26.1 kJ/mol

atom x y z Fx Fy Fz
C1 0.1344 0.2636 -0.0573 -1220 344 -395
O2 0.1092 0.1366 -0.0001 -41 783 617
C3 0.1975 0.0419 -0.0480 53 -1667 -1783
C4 0.1656 -0.0934 0.0182 38 -79 -1064
C5 0.0208 -0.1313 -0.0154 908 640 1016
O6 -0.0059 -0.1668 -0.1269 -527 -325 -520
C7 -0.0803 -0.1124 0.0973 215 -1647 -886
C8 -0.2188 -0.1435 0.0480 -229 2434 862
C9 -0.3054 -0.0311 0.0054 228 306 -427
O10 -0.3210 -0.0880 0.1342 -140 -378 10
H11 0.2371 0.2952 -0.0405 30 150 209
H12 0.1179 0.2575 -0.1668 95 112 397
H13 0.0590 0.3361 -0.0151 981 -752 -321
H14 0.1828 0.0302 -0.1604 122 55 1019
H15 0.3037 0.0643 -0.0354 -25 391 351
H16 0.1822 -0.0857 0.1231 19 65 867
H17 0.2324 -0.1724 -0.0218 -352 510 87
H18 -0.0691 -0.0124 0.1348 -128 439 214
H19 -0.0527 -0.1843 0.1772 -55 435 -215
H20 -0.2401 -0.2391 0.0109 -149 -1147 -394
H21 -0.3880 -0.0502 -0.0656 548 180 484
H22 -0.2624 0.0717 0.0059 -372 -849 -128

N#Cc1ccc([C@@H]2O[C@@H]2C(N)=O)cc1:

Energy above the relaxed shape: 48.9 kJ/mol

atom x y z Fx Fy Fz
N1 -0.0644 -0.3067 0.4071 774 1416 -2336
C2 -0.0319 -0.2407 0.3139 -758 -897 2572
C3 0.0073 -0.1489 0.2104 7 -670 -399
C4 0.0331 -0.2033 0.0838 -548 -1628 1274
C5 0.0702 -0.1226 -0.0170 822 2419 -1896
C6 0.0850 0.0187 0.0015 -733 -1296 1184
C7 0.1239 0.1075 -0.1099 -1741 -44 102
O8 0.0569 0.2339 -0.1176 -70 -227 -83
C9 0.0307 0.1368 -0.2212 2170 1304 -1103
C10 -0.1019 0.0766 -0.2283 -1269 -3409 -2420
N11 -0.1943 0.1203 -0.1416 584 -119 -521
O12 -0.1197 -0.0179 -0.3133 331 2775 2425
C13 0.0578 0.0709 0.1297 634 470 -1903
C14 0.0201 -0.0121 0.2309 -397 -390 1758
H15 0.0210 -0.3124 0.0705 108 794 -28
H16 0.0880 -0.1593 -0.1175 -50 -206 128
H17 0.2263 0.1120 -0.1287 1526 151 -478
H18 0.0791 0.1643 -0.3214 -935 -566 1455
H19 -0.2846 0.0808 -0.1385 -648 -468 -138
H20 -0.1703 0.1907 -0.0770 275 664 555
H21 0.0689 0.1776 0.1426 -97 7 228
H22 0.0014 0.0272 0.3312 20 -83 -372

CN(C)[C@@H]1C[C@H]1C1CCC1:

Energy above the relaxed shape: 31.3 kJ/mol

atom x y z Fx Fy Fz
C1 0.0643 -0.0341 -0.3398 813 422 44
N2 0.0998 -0.0249 -0.1982 -367 753 14
C3 0.1714 -0.1422 -0.1529 -1690 -398 405
C4 -0.0181 0.0009 -0.1178 357 -395 96
C5 -0.0673 0.1416 -0.1036 776 792 -699
C6 -0.0027 0.0728 0.0146 582 -67 -921
C7 -0.0842 0.0309 0.1306 2287 897 899
C8 -0.0242 -0.0734 0.2295 1556 -2 -1085
C9 -0.0865 0.0056 0.3423 1154 453 1107
C10 -0.0870 0.1304 0.2521 -1022 -745 -441
H11 0.1566 -0.0487 -0.3997 -503 110 339
H12 -0.0007 -0.1192 -0.3578 -371 -223 -204
H13 0.0163 0.0598 -0.3726 127 -497 177
H14 0.1093 -0.2344 -0.1649 234 292 182
H15 0.1978 -0.1315 -0.0483 24 18 122
H16 0.2581 -0.1566 -0.2103 1212 -53 -736
H17 -0.0927 -0.0790 -0.1196 -56 65 7
H18 -0.0065 0.2170 -0.1598 -665 -715 725
H19 -0.1737 0.1615 -0.0999 52 -92 -33
H20 0.0994 0.1039 0.0364 -175 -32 -23
H21 -0.1786 0.0029 0.0961 -1726 -408 -185
H22 -0.0532 -0.1758 0.2138 -98 -444 87
H23 0.0912 -0.0687 0.2260 -1685 58 192
H24 -0.0284 0.0142 0.4348 -151 -99 -93
H25 -0.1836 -0.0327 0.3675 -553 71 -31
H26 0.0031 0.1906 0.2592 114 -150 -30
H27 -0.1741 0.1935 0.2581 -224 386 80